Relaxed molecules, calculated positions (Å). Atoms in the order of the SMILES, hydrogens last

C=CC/N=C(/CCC(C)=O)OC

atom x y z
C1 -0.820 1.141 -3.027
C2 -1.352 1.907 -2.078
C3 -1.028 1.835 -0.617
N4 -0.142 0.728 -0.307
C5 0.308 0.651 0.873
C6 1.216 -0.477 1.279
C7 1.306 -1.524 0.187
C8 -0.019 -2.243 0.004
C9 -0.326 -2.748 -1.377
O10 -0.773 -2.409 0.938
O11 -0.010 1.597 1.797
C12 0.416 1.426 3.144
H13 -1.102 1.262 -4.062
H14 -0.090 0.384 -2.778
H15 -2.076 2.667 -2.350
H16 -1.957 1.735 -0.046
H17 -0.592 2.788 -0.299
H18 0.832 -0.944 2.187
H19 2.205 -0.077 1.512
H20 2.044 -2.283 0.460
H21 1.616 -1.081 -0.756
H22 -0.550 -1.884 -2.005
H23 -1.182 -3.415 -1.352
H24 0.541 -3.251 -1.804
H25 1.498 1.337 3.215
H26 -0.057 0.557 3.598
H27 0.096 2.322 3.665

O=[N+]([O-])/C=N\CCc1ccccc1

atom x y z
O1 -1.794 -1.059 -1.820
N2 -0.617 -0.828 -2.046
O3 -0.182 0.108 -2.697
C4 0.436 -1.761 -1.518
N5 0.451 -2.332 -0.408
C6 -0.549 -2.149 0.630
C7 -0.021 -1.114 1.632
C8 0.128 0.243 1.001
C9 1.381 0.725 0.626
C10 1.508 1.949 -0.023
C11 0.380 2.706 -0.309
C12 -0.877 2.237 0.063
C13 -1.000 1.016 0.715
H14 1.239 -1.833 -2.241
H15 -0.661 -3.109 1.130
H16 -1.515 -1.835 0.241
H17 -0.727 -1.072 2.462
H18 0.938 -1.452 2.024
H19 2.261 0.131 0.839
H20 2.488 2.306 -0.310
H21 0.474 3.652 -0.821
H22 -1.760 2.817 -0.160
H23 -1.981 0.651 0.993